Electron affinities of radicals (computed, gas phase, 298.15 K, ±0.5 kcal/mol)

| radical | anion | electron affinity (kcal/mol) |
| --- | --- | --- |
| CC(=O)[CH]OCC(C)C | CC(=O)[CH-]OCC(C)C | 33.2 |
| CC(=O)[CH]OCC(C)=O | CC(=O)[CH-]OCC(C)=O | 42.2 |
| [CH2]C(=O)COCC(C)C | [CH2-]C(=O)COCC(C)C | 45.3 |
| [CH2]C(=O)COCC(C)=O | [CH2-]C(=O)COCC(C)=O | 54.6 |